## Computed effects of one substituent (isolated molecules, 298.15 K, ±0.02 eV)

### Bond dissociation enthalpy

substituent     molecule            product                    bond dissociation enthalpy (eV)
trimethylsilyl  C[Si](C)(C)C(=N)CS  C[Si](C)(C)[C]=N + [CH2]S  3.247
2-thienyl       N=C(CS)c1cccs1      N=[C]c1cccs1 + [CH2]S      3.491
cyclopropyl     N=C(CS)C1CC1        N=[C]C1CC1 + [CH2]S        3.580
difluoromethyl  N=C(CS)C(F)F        N=[C]C(F)F + [CH2]S        3.735
methoxy         COC(=N)CS           CO[C]=N + [CH2]S           3.820

substituent       molecule              product                       bond dissociation enthalpy (eV)
H                 CC#CC(C)F             CC#C[C](C)F + [H]             3.810
4-aminophenyl     CC#CC(F)Cc1ccc(N)cc1  CC#C[C](F)Cc1ccc(N)cc1 + [H]  3.839
methoxy           CC#CC(F)COC           CC#C[C](F)COC + [H]           3.842
difluoromethyl    CC#CC(F)CC(F)F        CC#C[C](F)CC(F)F + [H]        3.854
trifluoromethoxy  CC#CC(F)COC(F)(F)F    CC#C[C](F)COC(F)(F)F + [H]    3.865

### Proton affinity

substituent      molecule                      product                           proton affinity (eV)
trifluoromethyl  N#Cc1cccc(NC(=O)CC(F)(F)F)c1  N#Cc1cccc(NC(=[OH+])CC(F)(F)F)c1  8.559
tert-butyl       CC(C)(C)CC(=O)Nc1cccc(C#N)c1  CC(C)(C)CC(=[OH+])Nc1cccc(C#N)c1  9.068
phenyl           N#Cc1cccc(NC(=O)Cc2ccccc2)c1  N#Cc1cccc(NC(=[OH+])Cc2ccccc2)c1  9.079
cyclopropyl      N#Cc1cccc(NC(=O)CC2CC2)c1     N#Cc1cccc(NC(=[OH+])CC2CC2)c1     9.101
carbamoyl        N#Cc1cccc(NC(=O)CC(N)=O)c1    N#Cc1cccc(NC(=[OH+])CC(N)=O)c1    9.217